Calculated bond dissociation enthalpies of N#Cc1ccc(-c2ccccc2)s1 (isolated molecules, 298.15 K, ±0.02 eV)

bond	radicals formed	bond dissociation enthalpy (eV)
C-H	N#Cc1ccc(-c2[c]cccc2)s1 + [H]	4.888
C-H	N#Cc1ccc(-c2c[c]ccc2)s1 + [H]	4.903
C-H	N#Cc1ccc(-c2cc[c]cc2)s1 + [H]	4.911
C-H	N#Cc1c[c]c(-c2ccccc2)s1 + [H]	5.025
C-H	N#Cc1[c]cc(-c2ccccc2)s1 + [H]	5.071
C-C	N#Cc1cc[c]s1 + [c]1ccccc1	5.373
C-C	[C]#N + [c]1ccc(-c2ccccc2)s1	5.959